# Calculated conformers (isolated molecules, atoms numbered as in the SMILES, hydrogens last, from a machine-learned potential, ±0.1 kcal/mol)

## C[C@H](NC(=O)Nc1conn1)[C@H](c1ccn[nH]1)c1ncc[nH]1

| conformer | shape | relative energy (kcal/mol) |
| --- | --- | --- |
| 1 | C1-C2-N3-C4 143°; C2-N3-C4-O5 -7°; N3-C4-N6-C7 -178°; C4-N6-C7-C8 -3°; C1-C2-C12-C13 -142°; hydrogen bond N3-H···N19 2.14 Å; hydrogen bond N17-H···O5 1.83 Å | 0.00 |
| 2 | C1-C2-N3-C4 128°; C2-N3-C4-O5 -6°; N3-C4-N6-C7 -177°; C4-N6-C7-C8 -1°; C1-C2-C12-C13 -174°; hydrogen bond N3-H···N19 2.07 Å; hydrogen bond N17-H···O5 1.98 Å | 0.61 |
| 3 | C1-C2-N3-C4 78°; C2-N3-C4-O5 6°; N3-C4-N6-C7 -177°; C4-N6-C7-C8 -4°; C1-C2-C12-C13 -174°; hydrogen bond N3-H···N19 2.14 Å | 1.59 |
| 4 | C1-C2-N3-C4 -65°; C2-N3-C4-O5 13°; N3-C4-N6-C7 -179°; C4-N6-C7-C8 -1°; C1-C2-C12-C13 -45°; hydrogen bond N3-H···N19 2.16 Å | 3.32 |

## C[C@H](NC(=O)Nc1conn1)[C@@H](c1ccn[nH]1)c1ncc[nH]1

| conformer | shape | relative energy (kcal/mol) |
| --- | --- | --- |
| 1 | C1-C2-N3-C4 113°; C2-N3-C4-O5 -147°; N3-C4-N6-C7 174°; C4-N6-C7-C8 8°; C1-C2-C12-C13 65°; hydrogen bond N6-H···N19 1.86 Å | 0.00 |
| 2 | C1-C2-N3-C4 -178°; C2-N3-C4-O5 -5°; N3-C4-N6-C7 180°; C4-N6-C7-C8 -1°; C1-C2-C12-C13 -48°; hydrogen bond N17-H···N19 2.16 Å | 1.10 |
| 3 | C1-C2-N3-C4 161°; C2-N3-C4-O5 -12°; N3-C4-N6-C7 179°; C4-N6-C7-C8 0°; C1-C2-C12-C13 -70°; hydrogen bond N3-H···N19 2.18 Å | 1.58 |
| 4 | C1-C2-N3-C4 -70°; C2-N3-C4-O5 11°; N3-C4-N6-C7 -179°; C4-N6-C7-C8 -1°; C1-C2-C12-C13 175°; hydrogen bond N17-H···N19 2.24 Å | 2.64 |
| 5 | C1-C2-N3-C4 159°; C2-N3-C4-O5 -13°; N3-C4-N6-C7 177°; C4-N6-C7-C8 2°; C1-C2-C12-C13 -63°; hydrogen bond N3-H···N19 2.14 Å | 2.81 |

## C#Cc1onnc1C(=C)F

| conformer | shape | relative energy (kcal/mol) |
| --- | --- | --- |
| 1 | N6-C7-C8-C9 0° | 0.00 |
| 2 | N6-C7-C8-C9 -180° | 1.59 |

## CCC(=O)F

| conformer | shape | relative energy (kcal/mol) |
| --- | --- | --- |
| 1 | C1-C2-C3-O4 0° | 0.00 |
| 2 | C1-C2-C3-O4 180° | 2.03 |

## NC(=O)/C=C/C(=O)OCc1ccc(Cl)cc1

| conformer | shape | relative energy (kcal/mol) |
| --- | --- | --- |
| 1 | H17-N1-C2-O3 -179°; N1-C2-C4-C5 -179°; C4-C5-C6-O7 1°; C5-C6-O8-C9 -179°; C6-O8-C9-C10 84° | 0.00 |
| 2 | H17-N1-C2-O3 -2°; N1-C2-C4-C5 180°; C4-C5-C6-O7 0°; C5-C6-O8-C9 -180°; C6-O8-C9-C10 179° | 0.80 |
| 3 | H17-N1-C2-O3 0°; N1-C2-C4-C5 -180°; C4-C5-C6-O7 0°; C5-C6-O8-C9 -179°; C6-O8-C9-C10 180° | 0.84 |
| 4 | H17-N1-C2-O3 -2°; N1-C2-C4-C5 -178°; C4-C5-C6-O7 -174°; C5-C6-O8-C9 -178°; C6-O8-C9-C10 85° | 0.92 |
| 5 | H17-N1-C2-O3 0°; N1-C2-C4-C5 179°; C4-C5-C6-O7 -1°; C5-C6-O8-C9 179°; C6-O8-C9-C10 179° | 1.06 |

## O=CCNS(=O)(=O)C[N+](=O)[O-]

| conformer | shape | relative energy (kcal/mol) |
| --- | --- | --- |
| 1 | O1-C2-C3-N4 4°; C2-C3-N4-S5 -80°; C3-N4-S5-O6 -155°; N4-S5-C8-N9 69°; S5-C8-N9-O10 -44°; hydrogen bond N4-H···O10 2.28 Å | 0.00 |
| 2 | O1-C2-C3-N4 -7°; C2-C3-N4-S5 -98°; C3-N4-S5-O6 -47°; N4-S5-C8-N9 -89°; S5-C8-N9-O10 65° | 0.01 |
| 3 | O1-C2-C3-N4 -1°; C2-C3-N4-S5 147°; C3-N4-S5-O6 -13°; N4-S5-C8-N9 -73°; S5-C8-N9-O10 64° | 0.36 |
| 4 | O1-C2-C3-N4 -6°; C2-C3-N4-S5 170°; C3-N4-S5-O6 180°; N4-S5-C8-N9 -59°; S5-C8-N9-O10 72° | 1.31 |